**Conformers of C#C[C@H]1C[C@H](C(=O)O)CO1, calculated (isolated molecules, atoms numbered as in the SMILES, hydrogens last, from a machine-learned potential, ±0.4 kJ/mol)**

conformer	shape	relative energy (kJ/mol)
1	C4-C5-C6-O7 -10°; C5-C6-O8-H16 178°	0.0
2	C4-C5-C6-O7 -169°; C5-C6-O8-H16 180°	6.7
3	C4-C5-C6-O7 -17°; C5-C6-O8-H16 -4°	22.6
4	C4-C5-C6-O7 -4°; C5-C6-O8-H16 -1°	24.4